## Electron affinities of radicals (calculated, isolated molecules, 298.15 K, from a machine-learned potential, ±0.5 kcal/mol)

radical: anion; electron affinity (kcal/mol)
[O]CC1CCN(S)C1: [O-]CC1CCN(S)C1; 51.0
OCC1CCN([S])C1: OCC1CCN([S-])C1; 38.3
O=[N+]([O-])C=C([S])C1CC1: O=[N+]([O-])C=C([S-])C1CC1; 74.6
COC[C]1CCOC1=O: COC[C-]1CCOC1=O; 45.6
[CH2]C(=O)NCC(C)Br: [CH2-]C(=O)NCC(C)Br; 40.6
CC(=O)[N]CC(C)Br: CC(=O)[N-]CC(C)Br; 69.1